Conformers, calculated (gas phase, atoms numbered as in the SMILES, hydrogens last, ±0.1 kcal/mol):

O=C(CF)[C@@]1(O)CCNC1

| conformer | shape | energy above the lowest (kcal/mol) |
| --- | --- | --- |
| 1 | O1-C2-C3-F4 175°; O1-C2-C5-O6 -4°; C2-C5-O6-H13 8°; hydrogen bond O6-H···O1 1.98 Å | 0.00 |
| 2 | O1-C2-C3-F4 -1°; O1-C2-C5-O6 -175°; C2-C5-O6-H13 -166° | 0.96 |
| 3 | O1-C2-C3-F4 -13°; O1-C2-C5-O6 -10°; C2-C5-O6-H13 10°; hydrogen bond O6-H···O1 1.99 Å | 2.15 |
| 4 | O1-C2-C3-F4 149°; O1-C2-C5-O6 145°; C2-C5-O6-H13 68° | 2.41 |

CC(=O)[C@@H]1CCC=C1P(C)C

| conformer | shape | energy above the lowest (kcal/mol) |
| --- | --- | --- |
| 1 | C1-C2-C4-C5 67°; C7-C8-P9-C10 125° | 0.00 |
| 2 | C1-C2-C4-C5 55°; C7-C8-P9-C10 -16° | 0.38 |
| 3 | C1-C2-C4-C5 -87°; C7-C8-P9-C10 -178° | 1.69 |